Electron affinities of radicals, calculated (isolated molecules, 298.15 K, ±2 kJ/mol)

radical: anion | electron affinity (kJ/mol)
- [NH]Cc1ccc(N)s1: [NH-]Cc1ccc(N)s1 | 108.2
- [NH]Cc1ccc(Oc2ccccc2)s1: [NH-]Cc1ccc(Oc2ccccc2)s1 | 131.1
- [NH]Cc1ccc(CC(=O)O)s1: [NH-]Cc1ccc(CC(=O)O)s1 | 145.3
- [NH]c1ccc(Cc2ccccc2)s1: [NH-]c1ccc(Cc2ccccc2)s1 | 147.4
- [NH]c1ccc(CN)s1: [NH-]c1ccc(CN)s1 | 150.6
- [NH]c1ccc(-c2ccc(C3CC3)s2)cc1: [NH-]c1ccc(-c2ccc(C3CC3)s2)cc1 | 182.4
- NCc1ccc([CH]C(=O)O)s1: NCc1ccc([CH-]C(=O)O)s1 | 193.8
- [NH]c1ccc(-c2ccc(OC(F)(F)F)s2)cc1: [NH-]c1ccc(-c2ccc(OC(F)(F)F)s2)cc1 | 207.7
- NCc1ccc(CC([O])=O)s1: NCc1ccc(CC(=O)[O-])s1 | 361.5